# Computed conformers (isolated molecules, atoms numbered as in the SMILES, hydrogens last, ±0.1 kcal/mol)

## CN(C)[C@H](O)[C@H](O)CCCl

conformer: shape, energy above the lowest (kcal/mol)
1: C1-N2-C4-O5 -73°; N2-C4-O5-H18 149°; N2-C4-C6-O7 -55°; C4-C6-O7-H20 36°; C4-C6-C8-C9 58°; hydrogen bond O7-H···N2 2.18 Å, 0.00
2: C1-N2-C4-O5 -75°; N2-C4-O5-H18 79°; N2-C4-C6-O7 -46°; C4-C6-O7-H20 28°; C4-C6-C8-C9 179°; hydrogen bond O7-H···N2 2.09 Å, 0.64
3: C1-N2-C4-O5 -74°; N2-C4-O5-H18 70°; N2-C4-C6-O7 -50°; C4-C6-O7-H20 32°; C4-C6-C8-C9 -82°; hydrogen bond O7-H···N2 2.11 Å, 2.13
4: C1-N2-C4-O5 -177°; N2-C4-O5-H18 -173°; N2-C4-C6-O7 173°; C4-C6-O7-H20 156°; C4-C6-C8-C9 163°; hydrogen bond O5-H···O7 2.15 Å, 3.60
5: C1-N2-C4-O5 -67°; N2-C4-O5-H18 -92°; N2-C4-C6-O7 82°; C4-C6-O7-H20 159°; C4-C6-C8-C9 -57°; hydrogen bond O5-H···O7 2.09 Å, 3.63

## C#C[C@H]1[C@H](C(C)(C)C)S[C@H]2N[C@@H](C)CC[C@]12CC

1: C3-C4-C5-C6 178°; C15-C16-C17-C18 -38°; S9 on C10 equatorial; C13 on C12 equatorial; C17 on C16 axial; C3 on C16 equatorial, 0.00
2: C3-C4-C5-C6 -63°; C15-C16-C17-C18 -168°; S9 on C10 equatorial; C13 on C12 equatorial; C17 on C16 axial; C3 on C16 equatorial, 1.80
3: C3-C4-C5-C6 61°; C15-C16-C17-C18 36°; S9 on C10 equatorial; C13 on C12 equatorial; C17 on C16 axial; C3 on C16 equatorial, 3.31

## C#C[C@H]1[C@H](C(C)(C)C)S[C@@H]2N[C@H](C)CC[C@]21CC

1: C3-C4-C5-C6 61°; C15-C16-C17-C18 52°; S9 on C10 equatorial; C13 on C12 equatorial; C17 on C16 axial; C3 on C16 equatorial, 0.00
2: C3-C4-C5-C6 178°; C15-C16-C17-C18 -54°; S9 on C10 equatorial; C13 on C12 equatorial; C17 on C16 axial; C3 on C16 equatorial, 4.86
3: C3-C4-C5-C6 60°; C15-C16-C17-C18 -173°; S9 on C10 equatorial; C13 on C12 equatorial; C17 on C16 axial; C3 on C16 equatorial, 5.31
4: C3-C4-C5-C6 178°; C15-C16-C17-C18 -82°; S9 on C10 equatorial; C13 on C12 equatorial; C17 on C16 axial; C3 on C16 equatorial, 5.87

## C#C[C@H]1[C@H](C(C)(C)C)S[C@@H]2N[C@H](C)CC[C@@]21CC

1: C3-C4-C5-C6 177°; C15-C16-C17-C18 75°; S9 on C10 equatorial; C13 on C12 equatorial; C17 on C16 equatorial; C3 on C16 axial, 0.00
2: C3-C4-C5-C6 61°; C15-C16-C17-C18 -37°; S9 on C10 equatorial; C13 on C12 equatorial; C17 on C16 equatorial; C3 on C16 axial, 1.90
3: C3-C4-C5-C6 -59°; C15-C16-C17-C18 54°, 4.47
4: C3-C4-C5-C6 178°; C15-C16-C17-C18 178°, 5.93
5: C3-C4-C5-C6 75°; C15-C16-C17-C18 -71°, 6.15

## CC(C)(C)/C=C/C=C/CO

1: C1-C2-C5-C6 -121°; C5-C6-C7-C8 180°; C7-C8-C9-O10 -120°; C8-C9-O10-H26 54°, 0.00
2: C1-C2-C5-C6 0°; C5-C6-C7-C8 179°; C7-C8-C9-O10 -8°; C8-C9-O10-H26 -60°, 0.61
3: C1-C2-C5-C6 0°; C5-C6-C7-C8 -180°; C7-C8-C9-O10 0°; C8-C9-O10-H26 180°, 1.14
4: C1-C2-C5-C6 1°; C5-C6-C7-C8 -180°; C7-C8-C9-O10 125°; C8-C9-O10-H26 170°, 1.31
5: C1-C2-C5-C6 121°; C5-C6-C7-C8 -180°; C7-C8-C9-O10 -112°; C8-C9-O10-H26 -58°, 1.49

## CC(C)(C)/C=C/C=C\CO

1: C1-C2-C5-C6 -121°; C5-C6-C7-C8 -180°; C7-C8-C9-O10 -119°; C8-C9-O10-H26 54°, 0.00
2: C1-C2-C5-C6 -120°; C5-C6-C7-C8 179°; C7-C8-C9-O10 61°; C8-C9-O10-H26 42°, 0.91
3: C1-C2-C5-C6 -1°; C5-C6-C7-C8 -180°; C7-C8-C9-O10 -133°; C8-C9-O10-H26 -174°, 1.20
4: C1-C2-C5-C6 0°; C5-C6-C7-C8 -179°; C7-C8-C9-O10 -97°; C8-C9-O10-H26 -48°, 1.25
5: C1-C2-C5-C6 121°; C5-C6-C7-C8 -180°; C7-C8-C9-O10 0°; C8-C9-O10-H26 -179°, 2.22